Reaction energies, computed (gas phase, 298.15 K, from a machine-learned potential, ±3 kJ/mol):

reaction,ΔH (kJ/mol),Gibbs energy of reaction (kJ/mol)
CC(=O)NC1CC(Br)OC1=O + hydrogen chloride (Cl) → CC(=O)NC1CC(Cl)OC1=O + hydrogen bromide (Br),4.7,4.3
CC(=O)NC1CC(Br)OC1=O → CC(=O)NC1C=COC1=O + hydrogen bromide (Br),79.2,32.9